# Conformers, calculated (gas phase, atoms numbered as in the SMILES, hydrogens last, ±0.004 eV)

## C[C@](C/C=N/O)(CC(N)=O)[C@@H]1CCCCN1

conformer: shape | energy above the lowest (eV)
- 1: C1-C2-C3-C4 176°; C2-C3-C4-N5 -107°; C4-N5-O6-H23 177°; C1-C2-C7-C8 69°; C2-C7-C8-N9 -95°; C2 on C11 equatorial | 0.000
- 2: C1-C2-C3-C4 66°; C2-C3-C4-N5 -104°; C4-N5-O6-H23 179°; C1-C2-C7-C8 45°; C2-C7-C8-N9 -113°; C2 on C11 equatorial | 0.075
- 3: C1-C2-C3-C4 -51°; C2-C3-C4-N5 -110°; C4-N5-O6-H23 180°; C1-C2-C7-C8 -54°; C2-C7-C8-N9 -138°; C2 on C11 equatorial | 0.085
- 4: C1-C2-C3-C4 -57°; C2-C3-C4-N5 -108°; C4-N5-O6-H23 177°; C1-C2-C7-C8 -178°; C2-C7-C8-N9 180°; C2 on C11 equatorial | 0.126

## C[C@](C/C=N\O)(CC(N)=O)[C@H]1CCCCN1

- 1: C1-C2-C3-C4 177°; C2-C3-C4-N5 -97°; C4-N5-O6-H23 -176°; C1-C2-C7-C8 151°; C2-C7-C8-N9 89°; C2 on C11 equatorial; hydrogen bond N9-H···N16 2.11 Å | 0.000
- 2: C1-C2-C3-C4 -49°; C2-C3-C4-N5 -102°; C4-N5-O6-H23 -177°; C1-C2-C7-C8 -61°; C2-C7-C8-N9 104°; C2 on C11 equatorial | 0.034
- 3: C1-C2-C3-C4 -176°; C2-C3-C4-N5 -100°; C4-N5-O6-H23 24°; C1-C2-C7-C8 -67°; C2-C7-C8-N9 -167°; C2 on C11 equatorial; hydrogen bond O6-H···N16 1.81 Å | 0.050
- 4: C1-C2-C3-C4 -59°; C2-C3-C4-N5 99°; C4-N5-O6-H23 178°; C1-C2-C7-C8 172°; C2-C7-C8-N9 -115°; C2 on C11 equatorial; hydrogen bond N16-H···O10 2.03 Å | 0.051
- 5: C1-C2-C3-C4 -62°; C2-C3-C4-N5 101°; C4-N5-O6-H23 178°; C1-C2-C7-C8 -72°; C2-C7-C8-N9 -147°; C2 on C11 equatorial | 0.099